Bond strengths, calculated (isolated molecules, 298.15 K, some bonds left out, from a machine-learned potential, ±0.02 eV)

ClCCC#CC1CO1:

bond: radicals formed | bond dissociation enthalpy (eV)
C-C: [CH2]Cl + [CH2]C#CC1CO1 | 3.322
C-Cl: chlorine atom, [Cl] + [CH2]CC#CC1CO1 | 3.698
C-H: ClC[CH]C#CC1CO1 + hydrogen atom, [H] | 3.854
C-H: ClCCC#C[C]1CO1 + hydrogen atom, [H] | 4.223
C-H: Cl[CH]CC#CC1CO1 + hydrogen atom, [H] | 4.278
C-H: ClCCC#CC1[CH]O1 + hydrogen atom, [H] | 4.503
C-C: [CH2]CCl + [C]#CC1CO1 | 5.408
C-C: [C]#CCCCl + [CH]1CO1 | 5.573

C=CCC(=NO)c1cccs1:

N-O: C=CCC(=[N])c1cccs1 + hydroxyl radical, [OH] | 2.752
C-C: allyl radical, [CH2]C=C + ON=[C]c1cccs1 | 3.502
C-H: C=C[CH]C(=NO)c1cccs1 + hydrogen atom, [H] | 3.524
O-H: C=CCC(=N[O])c1cccs1 + hydrogen atom, [H] | 3.645
C-C: vinyl radical, [CH]=C + [CH2]C(=NO)c1cccs1 | 3.855
C-H: C=[C]CC(=NO)c1cccs1 + hydrogen atom, [H] | 4.688
C-H: [CH]=CCC(=NO)c1cccs1 + hydrogen atom, [H] | 4.818
C-H: C=CCC(=NO)c1[c]ccs1 + hydrogen atom, [H] | 4.987
C-H: C=CCC(=NO)c1c[c]cs1 + hydrogen atom, [H] | 5.012
C-C: C=CC[C]=NO + [c]1cccs1 | 5.067
C-H: C=CCC(=NO)c1cc[c]s1 + hydrogen atom, [H] | 5.090

CC(Cl)CC(N)=O:

C-C: C[CH]Cl + [CH2]C(N)=O | 3.675
C-Cl: C[CH]CC(N)=O + chlorine atom, [Cl] | 3.687
C-C: [CH2]C(C)Cl + N[C]=O | 3.769
C-C: methyl radical, [CH3] + NC(=O)C[CH]Cl | 3.860
C-H: CC(Cl)[CH]C(N)=O + hydrogen atom, [H] | 4.139
C-H: C[C](Cl)CC(N)=O + hydrogen atom, [H] | 4.163
C-N: CC(Cl)C[C]=O + amino radical, [NH2] | 4.303
C-H: [CH2]C(Cl)CC(N)=O + hydrogen atom, [H] | 4.414
N-H: CC(Cl)CC([NH])=O + hydrogen atom, [H] | 4.880

C#CCCC(O)(O)S(C)=O:

C-S: C#CCC[C](O)O + C[S]=O | 2.319
C-S: C#CCCC(O)(O)[S]=O + methyl radical, [CH3] | 2.484
C-C: C#C[CH2] + [CH2]C(O)(O)S(C)=O | 3.380
C-H: C#C[CH]CC(O)(O)S(C)=O + hydrogen atom, [H] | 3.812
C-C: C#CC[CH2] + CS(=O)[C](O)O | 3.850
C-O: C#CCC[C](O)S(C)=O + hydroxyl radical, [OH] | 4.192
C-H: C#CC[CH]C(O)(O)S(C)=O + hydrogen atom, [H] | 4.267
C-H: C#CCCC(O)(O)S([CH2])=O + hydrogen atom, [H] | 4.383
C-C: [C]#C + [CH2]CC(O)(O)S(C)=O | 5.476
C-H: [C]#CCCC(O)(O)S(C)=O + hydrogen atom, [H] | 5.782

CC(C)CC(N)CO:

C-C: CC(C)C[CH]N + [CH2]O | 3.548
C-C: [CH2]C(C)C + N[CH]CO | 3.636
C-C: isopropyl radical, C[CH]C + [CH2]C(N)CO | 3.790
C-C: methyl radical, [CH3] + C[CH]CC(N)CO | 3.816
C-N: CC(C)C[CH]CO + amino radical, [NH2] | 3.836
C-H: CC(C)C[C](N)CO + hydrogen atom, [H] | 4.017
C-H: CC(C)CC(N)[CH]O + hydrogen atom, [H] | 4.102
C-H: C[C](C)CC(N)CO + hydrogen atom, [H] | 4.194
C-O: [CH2]C(N)CC(C)C + hydroxyl radical, [OH] | 4.202
C-H: CC(C)[CH]C(N)CO + hydrogen atom, [H] | 4.349
N-H: CC(C)CC([NH])CO + hydrogen atom, [H] | 4.397
C-H: [CH2]C(C)CC(N)CO + hydrogen atom, [H] | 4.436
O-H: CC(C)CC(N)C[O] + hydrogen atom, [H] | 4.604

COCC=CC=C=O:

C-O: methoxy radical, C[O] + [CH2]C=CC=C=O | 2.895
C-H: CO[CH]C=CC=C=O + hydrogen atom, [H] | 3.373
C-O: methyl radical, [CH3] + [O]CC=CC=C=O | 3.642
C-H: COCC=C[C]=C=O + hydrogen atom, [H] | 4.131
C-H: [CH2]OCC=CC=C=O + hydrogen atom, [H] | 4.182
C-C: [CH2]OC + [CH]=CC=C=O | 4.265
C-H: COCC=[C]C=C=O + hydrogen atom, [H] | 4.595
C-C: [CH]=CCOC + [CH]=C=O | 4.662
C-H: COC[C]=CC=C=O + hydrogen atom, [H] | 4.791

COC1CCC(C#N)CC1:

C-O: methyl radical, [CH3] + N#CC1CCC([O])CC1 | 3.653
C-O: methoxy radical, C[O] + N#CC1CC[CH]CC1 | 3.745
C-H: COC1CC[C](C#N)CC1 + hydrogen atom, [H] | 3.909
C-H: CO[C]1CCC(C#N)CC1 + hydrogen atom, [H] | 4.122
C-H: [CH2]OC1CCC(C#N)CC1 + hydrogen atom, [H] | 4.134
C-H: COC1[CH]CC(C#N)CC1 + hydrogen atom, [H] | 4.335
C-H: COC1C[CH]C(C#N)CC1 + hydrogen atom, [H] | 4.337
C-C: COC1CC[CH]CC1 + [C]#N | 5.224

CC(C)(C)C1OC1C#N:

C-C: methyl radical, [CH3] + C[C](C)C1OC1C#N | 3.687
C-C: tert-butyl radical, C[C](C)C + N#CC1[CH]O1 | 4.142
C-H: CC(C)(C)C1O[C]1C#N + hydrogen atom, [H] | 4.306
C-H: [CH2]C(C)(C)C1OC1C#N + hydrogen atom, [H] | 4.423
C-H: CC(C)(C)[C]1OC1C#N + hydrogen atom, [H] | 4.475
C-C: CC(C)(C)C1[CH]O1 + [C]#N | 5.266